Bond lengths and angles (computed, gas phase, atoms numbered as in the SMILES, hydrogens last)

c1ccc2c(c1)NCS2:

bond   length (Å)
C1:C2  1.390
C2:C3  1.396
C3:C4  1.384
C4:C5  1.399
C5:C6  1.387
C5-N7  1.400
N7-C8  1.458
C8-S9  1.819
C6:C1  1.395
S9-C4  1.760

angle     value (degrees)
C2-C1-C6  120.9
C1-C2-C3  120.2
C2-C3-C4  118.8
C3-C4-C5  121.1
C3-C4-S9  127.9
C5-C4-S9  110.9
C4-C5-C6  120.1
C4-C5-N7  113.2
C6-C5-N7  126.6
C5-C6-C1  118.9
C5-N7-C8  110.1
N7-C8-S9  104.7
C8-S9-C4  89.5

c1cncc(/N=N/[C@@]23CC[C@@H]2CCO3)c1:

bond     length (Å)
C1:C2    1.395
C2:N3    1.334
N3:C4    1.335
C4:C5    1.390
C5-N6    1.425
N6=N7    1.246
N7-C8    1.450
C8-C9    1.548
C9-C10   1.548
C10-C11  1.548
C11-C12  1.520
C12-C13  1.527
C13-O14  1.424
C5:C15   1.393
C15:C1   1.383
C11-C8   1.558
O14-C8   1.403

angle      value (degrees)
C2-C1-C15  119.0
C1-C2-N3   123.8
C2-N3-C4   116.8
N3-C4-C5   123.6
C4-C5-N6   115.9
C4-C5-C15  119.2
N6-C5-C15  124.8
C5-N6-N7   113.9
N6-N7-C8   112.1
N7-C8-C9   117.0
N7-C8-C11  119.7
N7-C8-O14  106.3
C9-C8-C11  90.2
C9-C8-O14  115.4